Calculated conformers of O=S(=O)(NCCO)c1cccc(C(F)(F)F)c1 (isolated molecules, atoms numbered as in the SMILES, hydrogens last, ±0.1 kcal/mol)

conformer,shape,energy above the lowest (kcal/mol)
1,O1-S2-N4-C5 -48°; S2-N4-C5-C6 180°; N4-C5-C6-O7 58°; C5-C6-O7-H23 77°; O1-S2-C8-C9 -160°,0.00
2,O1-S2-N4-C5 44°; S2-N4-C5-C6 58°; N4-C5-C6-O7 48°; C5-C6-O7-H23 -88°; O1-S2-C8-C9 42°; hydrogen bond O7-H···O3 2.23 Å,0.53
3,O1-S2-N4-C5 -59°; S2-N4-C5-C6 59°; N4-C5-C6-O7 51°; C5-C6-O7-H23 -75°; O1-S2-C8-C9 -163°; hydrogen bond O7-H···O1 2.30 Å,0.65
4,O1-S2-N4-C5 -29°; S2-N4-C5-C6 -177°; N4-C5-C6-O7 -60°; C5-C6-O7-H23 172°; O1-S2-C8-C9 4°,0.77
5,O1-S2-N4-C5 160°; S2-N4-C5-C6 -176°; N4-C5-C6-O7 57°; C5-C6-O7-H23 73°; O1-S2-C8-C9 35°,0.88